Calculated enthalpies of homolysis (gas phase, 298.15 K, from a machine-learned potential, ±2 kJ/mol)

CC(=O)Oc1ccncc1C(N)=O

bond: radicals formed, enthalpy of homolysis (kJ/mol)
C-H: CC(=O)Oc1[c]cncc1C(N)=O + [H], 483
N-H: CC(=O)Oc1ccncc1C([NH])=O + [H], 469
C-H: CC(=O)Oc1c[c]ncc1C(N)=O + [H], 452
C-H: CC(=O)Oc1ccn[c]c1C(N)=O + [H], 443
C-C: CC(=O)Oc1[c]cncc1 + N[C]=O, 425
C-H: [CH2]C(=O)Oc1ccncc1C(N)=O + [H], 418
C-N: CC(=O)Oc1ccncc1[C]=O + [NH2], 415
C-O: CC([O])=O + NC(=O)c1[c]ccnc1, 413
C-C: [CH3] + NC(=O)c1cnccc1O[C]=O, 398
C-O: C[C]=O + NC(=O)c1cnccc1[O], 330

CC(=O)Oc1ccncc1C=O

C-H: CC(=O)Oc1[c]cncc1C=O + [H], 484
C-H: CC(=O)Oc1c[c]ncc1C=O + [H], 452
C-H: CC(=O)Oc1ccn[c]c1C=O + [H], 450
C-O: CC([O])=O + O=Cc1[c]ccnc1, 420
C-H: [CH2]C(=O)Oc1ccncc1C=O + [H], 415
C-C: CC(=O)Oc1[c]cncc1 + [CH]=O, 414
C-C: [CH3] + O=[C]Oc1ccncc1C=O, 401
C-H: CC(=O)Oc1ccncc1[C]=O + [H], 381
C-O: C[C]=O + [O]c1ccncc1C=O, 346